Bond lengths and angles of OCCNC(=S)NCc1ccccc1, calculated (isolated molecules, atoms numbered as in the SMILES, hydrogens last)

bond: length (Å)
O1-C2: 1.422
C2-C3: 1.517
C3-N4: 1.451
N4-C5: 1.348
C5=S6: 1.671
C5-N7: 1.360
N7-C8: 1.445
C8-C9: 1.517
C9:C10: 1.395
C10:C11: 1.391
C11:C12: 1.392
C12:C13: 1.390
C13:C14: 1.391
C14:C9: 1.393

angle: value (degrees)
O1-C2-C3: 111.0
C2-C3-N4: 111.3
C3-N4-C5: 123.3
N4-C5-S6: 124.3
N4-C5-N7: 115.6
S6-C5-N7: 120.1
C5-N7-C8: 125.1
N7-C8-C9: 114.2
C8-C9-C10: 121.0
C8-C9-C14: 119.8
C10-C9-C14: 119.2
C9-C10-C11: 120.3
C10-C11-C12: 120.3
C11-C12-C13: 119.7